Electron affinities of radicals (calculated, gas phase, 298.15 K, from a machine-learned potential, ±3 kJ/mol):

radical,anion,electron affinity (kJ/mol)
CSC[N]S(=O)(=O)c1cccc(C(C)C)c1,CSC[N-]S(=O)(=O)c1cccc(C(C)C)c1,334.0
CSC[N]S(=O)(=O)c1cccc(C(F)(F)F)c1,CSC[N-]S(=O)(=O)c1cccc(C(F)(F)F)c1,354.4
CSC[N]S(=O)(=O)c1cccc(C)c1,CSC[N-]S(=O)(=O)c1cccc(C)c1,325.9
CSC[N]S(=O)(=O)c1cccc(CO)c1,CSC[N-]S(=O)(=O)c1cccc(CO)c1,338.2
CSCNS(=O)(=O)c1cccc(C[O])c1,CSCNS(=O)(=O)c1cccc(C[O-])c1,265.5
CSC[N]S(=O)(=O)c1cccc(Cl)c1,CSC[N-]S(=O)(=O)c1cccc(Cl)c1,341.3
CSC[N]S(=O)(=O)c1cccc(F)c1,CSC[N-]S(=O)(=O)c1cccc(F)c1,342.4
CSC[N]S(=O)(=O)c1cccc(N(C)C)c1,CSC[N-]S(=O)(=O)c1cccc(N(C)C)c1,319.6
CSC[N]S(=O)(=O)c1cccc(NC(C)=O)c1,CSC[N-]S(=O)(=O)c1cccc(NC(C)=O)c1,335.9
CSCNS(=O)(=O)c1cccc([N]C(C)=O)c1,CSCNS(=O)(=O)c1cccc([N-]C(C)=O)c1,317.9
[CH2]C(=O)Nc1cccc(S(=O)(=O)NCSC)c1,[CH2-]C(=O)Nc1cccc(S(=O)(=O)NCSC)c1,236.4